# Reaction thermochemistry (computed, isolated molecules, 298.15 K, from a machine-learned potential, ±0.6 kcal/mol)

| reaction | ΔH (kcal/mol) |
| --- | --- |
| N#CCC(=S)OCF + ClCl -> N#CC(Cl)C(=S)OCF + Cl | -20.2 |
| N#CCC(=S)OCF + C -> CC#N + CC(=S)OCF | -3.3 |
| N#CCC(=S)OCF + O -> NC(=O)CC(=S)OCF | -20.1 |
| N#CCC(=S)OCF + ClCl -> N#CCC(=S)OC(F)Cl + Cl | -27.7 |
| COC(=O)CCC(=O)O + C -> CCCC(=O)OC + O=CO | 10.5 |
| COC(=O)CCC(=O)O + O -> CO + O=C(O)CCC(=O)O | 5.0 |
| COC(=O)CCC(=O)O + ClCl -> COC(=O)C(Cl)CC(=O)O + Cl | -25.4 |
| COC(=O)CCC(=O)O + CO -> COC(=O)CCC(=O)OC + O | -5.0 |
| N#CCC1CCO1 + O -> NC(=O)CC1CCO1 | -19.1 |
| N#CCC1CCO1 + C -> CC#N + CC1CCO1 | 1.5 |
| N#CCC1CCO1 + C -> C#N + CCC1CCO1 | 9.3 |
| N#CCC1CCO1 + ClCl -> N#CCC1(Cl)CCO1 + Cl | -33.9 |
| CN(C)C1CC([N+](=O)[O-])C(=O)O1 + ClCl -> CN(C)C1CC(Cl)([N+](=O)[O-])C(=O)O1 + Cl | -23.5 |
| CN(C)C1CC([N+](=O)[O-])C(=O)O1 + ClCl -> CN(CCl)C1CC([N+](=O)[O-])C(=O)O1 + Cl | -30.7 |
| CN(C)C1CC([N+](=O)[O-])C(=O)O1 + 3 [H][H] -> CN(C)C1CC(N)C(=O)O1 + 2 O | -109.0 |